# Bond dissociation enthalpies (computed, gas phase, 298.15 K, from a machine-learned potential, ±0.5 kcal/mol)

## CCc1ccc2nc(-c3ccccc3)[nH]c2c1

bond: radicals formed, bond dissociation enthalpy (kcal/mol)
C-C: CCc1ccc2n[c][nH]c2c1 + phenyl radical ([c]1ccccc1), 124.3
C-H: CCc1c[c]c2nc(-c3ccccc3)[nH]c2c1 + hydrogen atom ([H]), 114.3
C-H: CCc1[c]c2[nH]c(-c3ccccc3)nc2cc1 + hydrogen atom ([H]), 113.4
C-H: CCc1ccc2nc(-c3cc[c]cc3)[nH]c2c1 + hydrogen atom ([H]), 113.0
C-H: CCc1[c]cc2nc(-c3ccccc3)[nH]c2c1 + hydrogen atom ([H]), 112.9
C-H: CCc1ccc2nc(-c3c[c]ccc3)[nH]c2c1 + hydrogen atom ([H]), 112.8
C-H: CCc1ccc2nc(-c3[c]cccc3)[nH]c2c1 + hydrogen atom ([H]), 111.3
C-C: ethyl radical ([CH2]C) + [c]1ccc2nc(-c3ccccc3)[nH]c2c1, 102.4
C-H: [CH2]Cc1ccc2nc(-c3ccccc3)[nH]c2c1 + hydrogen atom ([H]), 101.7
N-H: CCc1ccc2c(c1)[N]C(c1ccccc1)=N2 + hydrogen atom ([H]), 94.0
C-H: C[CH]c1ccc2nc(-c3ccccc3)[nH]c2c1 + hydrogen atom ([H]), 86.4
C-C: methyl radical ([CH3]) + [CH2]c1ccc2nc(-c3ccccc3)[nH]c2c1, 76.5

## CC(=O)OC1CC(=O)N(CO)C1

O-H: CC(=O)OC1CC(=O)N(C[O])C1 + hydrogen atom ([H]), 106.8
C-O: acetyl radical (C[C]=O) + [O]C1CC(=O)N(CO)C1, 101.0
C-H: CC(=O)O[C]1CC(=O)N(CO)C1 + hydrogen atom ([H]), 99.7
C-H: [CH2]C(=O)OC1CC(=O)N(CO)C1 + hydrogen atom ([H]), 98.8
C-H: CC(=O)OC1[CH]C(=O)N(CO)C1 + hydrogen atom ([H]), 97.3
C-N: CC(=O)OC1C[N]C(=O)C1 + [CH2]O, 96.4
C-C: methyl radical ([CH3]) + O=[C]OC1CC(=O)N(CO)C1, 95.1
C-H: CC(=O)OC1[CH]N(CO)C(=O)C1 + hydrogen atom ([H]), 92.9
C-H: CC(=O)OC1CC(=O)N([CH]O)C1 + hydrogen atom ([H]), 91.4
C-O: [CH2]N1CC(OC(C)=O)CC1=O + hydroxyl radical ([OH]), 91.1
C-O: CC([O])=O + O=C1C[CH]CN1CO, 88.4

## CC(=O)Oc1ccc(C(=O)O)nc1

C-H: CC(=O)Oc1c[c]c(C(=O)O)nc1 + hydrogen atom ([H]), 115.7
C-H: CC(=O)Oc1[c]cc(C(=O)O)nc1 + hydrogen atom ([H]), 113.5
C-O: CC(=O)Oc1ccc([C]=O)nc1 + hydroxyl radical ([OH]), 112.6
O-H: CC(=O)Oc1ccc(C([O])=O)nc1 + hydrogen atom ([H]), 112.5
C-H: CC(=O)Oc1[c]nc(C(=O)O)cc1 + hydrogen atom ([H]), 109.8
C-C: CC(=O)Oc1cc[c]nc1 + O=[C]O, 103.3
C-O: CC([O])=O + O=C(O)c1cc[c]cn1, 100.3
C-H: [CH2]C(=O)Oc1ccc(C(=O)O)nc1 + hydrogen atom ([H]), 98.5
C-C: methyl radical ([CH3]) + O=[C]Oc1ccc(C(=O)O)nc1, 94.9
C-O: acetyl radical (C[C]=O) + [O]c1ccc(C(=O)O)nc1, 78.2

## COCC(C)COC

C-H: [CH2]C(COC)COC + hydrogen atom ([H]), 102.2
C-H: COC[C](C)COC + hydrogen atom ([H]), 99.2
C-H: [CH2]OCC(C)COC + hydrogen atom ([H]), 96.1
C-H: CO[CH]C(C)COC + hydrogen atom ([H]), 95.6
C-C: COC[CH]COC + methyl radical ([CH3]), 91.0
C-C: [CH2]OC + C[CH]COC, 86.6
C-O: methoxy radical (C[O]) + [CH2]C(C)COC, 86.3
C-O: methyl radical ([CH3]) + COCC(C)C[O], 83.2

## C#Cc1cccc(C2CC2)n1

C-C: [C]#C + [c]1cccc(C2CC2)n1, 134.9
C-H: [C]#Cc1cccc(C2CC2)n1 + hydrogen atom ([H]), 132.0
C-H: C#Cc1[c]ccc(C2CC2)n1 + hydrogen atom ([H]), 114.4
C-H: C#Cc1cc[c]c(C2CC2)n1 + hydrogen atom ([H]), 113.3
C-H: C#Cc1c[c]cc(C2CC2)n1 + hydrogen atom ([H]), 112.2
C-C: C#Cc1ccc[c]n1 + [CH]1CC1, 111.2
C-H: C#Cc1cccc(C2[CH]C2)n1 + hydrogen atom ([H]), 110.3
C-H: C#Cc1cccc([C]2CC2)n1 + hydrogen atom ([H]), 101.6

## COC(=O)c1ncc(C)cn1

C-H: COC(=O)c1n[c]c(C)cn1 + hydrogen atom ([H]), 106.0
C-C: COC(=O)c1nc[c]cn1 + methyl radical ([CH3]), 106.0
C-H: [CH2]OC(=O)c1ncc(C)cn1 + hydrogen atom ([H]), 99.0
C-O: methoxy radical (C[O]) + Cc1cnc([C]=O)nc1, 98.7
C-C: CO[C]=O + Cc1cn[c]nc1, 98.0
C-H: [CH2]c1cnc(C(=O)OC)nc1 + hydrogen atom ([H]), 89.9
C-O: methyl radical ([CH3]) + Cc1cnc(C([O])=O)nc1, 85.8

## c1ccc(C2CCOCC2)cc1

C-H: [c]1ccc(C2CCOCC2)cc1 + hydrogen atom ([H]), 112.9
C-H: [c]1cccc(C2CCOCC2)c1 + hydrogen atom ([H]), 112.4
C-H: [c]1ccccc1C1CCOCC1 + hydrogen atom ([H]), 112.0
C-C: phenyl radical ([c]1ccccc1) + [CH]1CCOCC1, 102.0
C-H: [CH]1COCCC1c1ccccc1 + hydrogen atom ([H]), 100.3
C-H: [CH]1CC(c2ccccc2)CCO1 + hydrogen atom ([H]), 96.1
C-H: c1ccc([C]2CCOCC2)cc1 + hydrogen atom ([H]), 91.8

## C#CC(O)(CCC(=O)O)OC

C-H: [C]#CC(O)(CCC(=O)O)OC + hydrogen atom ([H]), 131.0
C-C: [C]#C + CO[C](O)CCC(=O)O, 115.9
C-O: C#CC(O)(CC[C]=O)OC + hydroxyl radical ([OH]), 108.7
O-H: C#CC(O)(CCC([O])=O)OC + hydrogen atom ([H]), 108.6
O-H: C#CC([O])(CCC(=O)O)OC + hydrogen atom ([H]), 108.2
C-H: C#CC(O)([CH]CC(=O)O)OC + hydrogen atom ([H]), 98.1
C-H: C#CC(O)(CCC(=O)O)O[CH2] + hydrogen atom ([H]), 95.8
C-H: C#CC(O)(C[CH]C(=O)O)OC + hydrogen atom ([H]), 94.6
C-C: C#CC(O)(C[CH2])OC + O=[C]O, 92.5
C-C: C#CC([CH2])(O)OC + [CH2]C(=O)O, 88.3
C-O: C#CC([O])(O)CCC(=O)O + methyl radical ([CH3]), 86.6
C-O: C#C[C](CCC(=O)O)OC + hydroxyl radical ([OH]), 85.2
C-C: C#C[C](O)OC + [CH2]CC(=O)O, 79.0
C-O: C#C[C](O)CCC(=O)O + methoxy radical (C[O]), 74.8